## Conformers of COC[C@H](C(=O)NCS)[N+](=O)[O-] (computed, isolated molecules, atoms numbered as in the SMILES, hydrogens last, ±0.1 kcal/mol)

conformer: shape, ΔE (kcal/mol)
1: C1-O2-C3-C4 -176°; O2-C3-C4-C5 -172°; C3-C4-C5-O6 18°; C4-C5-N7-C8 -174°; C5-N7-C8-S9 75°; hydrogen bond N7-H···O12 2.19 Å, 0.00
2: C1-O2-C3-C4 176°; O2-C3-C4-C5 -76°; C3-C4-C5-O6 -117°; C4-C5-N7-C8 -171°; C5-N7-C8-S9 75°; hydrogen bond N7-H···O2 2.06 Å, 0.88
3: C1-O2-C3-C4 -179°; O2-C3-C4-C5 -74°; C3-C4-C5-O6 -143°; C4-C5-N7-C8 172°; C5-N7-C8-S9 -74°; hydrogen bond N7-H···O2 2.03 Å, 1.56
4: C1-O2-C3-C4 166°; O2-C3-C4-C5 -77°; C3-C4-C5-O6 -12°; C4-C5-N7-C8 172°; C5-N7-C8-S9 -74°; hydrogen bond N7-H···O11 2.28 Å, 1.70
5: C1-O2-C3-C4 -85°; O2-C3-C4-C5 -75°; C3-C4-C5-O6 -127°; C4-C5-N7-C8 -172°; C5-N7-C8-S9 74°; hydrogen bond N7-H···O2 2.03 Å, 2.26